Calculated electron affinities of radicals (isolated molecules, 298.15 K, ±3 kJ/mol)

radical: anion; electron affinity (kJ/mol)
COC(=O)[CH]NC(=O)c1cccc(F)c1: COC(=O)[CH-]NC(=O)c1cccc(F)c1; 184.6
COC(=O)C[N]C(=O)c1cccc(F)c1: COC(=O)C[N-]C(=O)c1cccc(F)c1; 321.4
COC(=O)[CH]NC(=O)c1cccc(N)c1: COC(=O)[CH-]NC(=O)c1cccc(N)c1; 167.1
COC(=O)C[N]C(=O)c1cccc(N)c1: COC(=O)C[N-]C(=O)c1cccc(N)c1; 301.2
COC(=O)CNC(=O)c1cccc([NH])c1: COC(=O)CNC(=O)c1cccc([NH-])c1; 187.9
COC(=O)[CH]NC(=O)c1cccc(NC(C)=O)c1: COC(=O)[CH-]NC(=O)c1cccc(NC(C)=O)c1; 181.1
COC(=O)C[N]C(=O)c1cccc(NC(C)=O)c1: COC(=O)C[N-]C(=O)c1cccc(NC(C)=O)c1; 319.1
COC(=O)CNC(=O)c1cccc([N]C(C)=O)c1: COC(=O)CNC(=O)c1cccc([N-]C(C)=O)c1; 294.8
[CH2]C(=O)Nc1cccc(C(=O)NCC(=O)OC)c1: [CH2-]C(=O)Nc1cccc(C(=O)NCC(=O)OC)c1; 198.9
COC(=O)[CH]NC(=O)c1cccc(O)c1: COC(=O)[CH-]NC(=O)c1cccc(O)c1; 177.2
COC(=O)C[N]C(=O)c1cccc(O)c1: COC(=O)C[N-]C(=O)c1cccc(O)c1; 308.7
COC(=O)CNC(=O)c1cccc([O])c1: COC(=O)CNC(=O)c1cccc([O-])c1; 250.7
COC(=O)[CH]NC(=O)c1cccc(OC(C)=O)c1: COC(=O)[CH-]NC(=O)c1cccc(OC(C)=O)c1; 179.7
COC(=O)C[N]C(=O)c1cccc(OC(C)=O)c1: COC(=O)C[N-]C(=O)c1cccc(OC(C)=O)c1; 318.4
[CH2]C(=O)Oc1cccc(C(=O)NCC(=O)OC)c1: [CH2-]C(=O)Oc1cccc(C(=O)NCC(=O)OC)c1; 226.4
COC(=O)[CH]NC(=O)c1cccc(OC)c1: COC(=O)[CH-]NC(=O)c1cccc(OC)c1; 173.3
COC(=O)C[N]C(=O)c1cccc(OC)c1: COC(=O)C[N-]C(=O)c1cccc(OC)c1; 304.2
COC(=O)[CH]NC(=O)c1cccc(S(C)(=O)=O)c1: COC(=O)[CH-]NC(=O)c1cccc(S(C)(=O)=O)c1; 201.5
COC(=O)C[N]C(=O)c1cccc(S(C)(=O)=O)c1: COC(=O)C[N-]C(=O)c1cccc(S(C)(=O)=O)c1; 345.7
[CH2]S(=O)(=O)c1cccc(C(=O)NCC(=O)OC)c1: [CH2-]S(=O)(=O)c1cccc(C(=O)NCC(=O)OC)c1; 247.6
COC(=O)[CH]NC(=O)c1cccc(SC)c1: COC(=O)[CH-]NC(=O)c1cccc(SC)c1; 178.2
COC(=O)C[N]C(=O)c1cccc(SC)c1: COC(=O)C[N-]C(=O)c1cccc(SC)c1; 312.7
COC(=O)c1cccc(C(=O)[N]CC(C)C)c1: COC(=O)c1cccc(C(=O)[N-]CC(C)C)c1; 301.2
COC(=O)c1cccc(C(=O)[N]CC2CC2)c1: COC(=O)c1cccc(C(=O)[N-]CC2CC2)c1; 303.3
COC(=O)c1cccc(C(=O)[N]CCN)c1: COC(=O)c1cccc(C(=O)[N-]CCN)c1; 309.2
COC(=O)c1cccc(C(=O)[N]CN(C)C)c1: COC(=O)c1cccc(C(=O)[N-]CN(C)C)c1; 304.3